## Geometry (computed, isolated molecules, Å, at the energy minimum)

### COC(=O)/C(O)=C\C(=O)CCCl, C7H9ClO4

Rotational constants (GHz): 1.613, 0.330, 0.290

21
COC(=O)/C(O)=C\C(=O)CCCl C7H9ClO4
H 0.976 -0.168 2.360
C -1.558 1.987 -1.888
O -0.912 -1.260 -0.003
H -2.613 1.993 -1.629
H 0.308 -3.684 -0.262
H -1.380 1.375 -2.763
O -1.482 3.008 0.541
C -0.896 1.967 0.335
H 0.711 -2.670 -1.646
H -1.215 3.005 -2.045
C 0.158 -1.021 0.517
H 2.162 -1.245 -0.169
C 0.367 0.071 1.497
O 0.045 2.158 2.483
C -0.139 1.312 1.451
C 1.376 -1.878 0.249
Cl 2.523 -4.004 -0.976
O -0.801 1.369 -0.835
H 1.763 -2.251 1.200
C 1.058 -3.024 -0.683
H -0.452 2.961 2.267

### COC(=O)/C(O)=C\C(=O)CF, C6H7FO4

Rotational constants (GHz): 1.399, 0.974, 0.728

18
COC(=O)/C(O)=C\C(=O)CF C6H7FO4
C -0.836 1.327 -1.388
H 0.968 -1.905 -2.063
H 0.950 -0.153 3.031
O -2.910 0.589 -0.612
H 1.806 -2.508 -0.606
O 0.076 0.246 2.918
F 0.405 1.716 -0.924
C -0.203 0.191 1.603
H -0.707 0.552 -2.140
O 1.902 -0.824 1.338
C 1.449 -1.629 -1.133
C -1.761 0.813 -0.296
H -1.320 2.192 -1.837
O 0.435 -0.968 -0.359
C 0.831 -0.567 0.839
H 2.277 -0.947 -1.310
C -1.328 0.731 1.115
H -2.032 1.145 1.825

### COC(=O)/C(O)=C\C(=O)CP(C)C, C8H13O4P

Rotational constants (GHz): 1.052, 0.474, 0.411

26
COC(=O)/C(O)=C\C(=O)CP(C)C C8H13O4P
C 0.634 0.200 1.821
C 2.225 -0.627 0.001
P -2.701 0.441 0.244
H -2.602 0.398 -2.157
H -1.786 1.059 2.390
O 0.445 1.957 0.240
C 1.921 -0.372 -2.286
H 1.104 -0.095 -2.942
H -2.342 2.035 -1.551
O 1.368 -0.341 -0.961
H -0.940 -1.277 -0.049
O 2.347 -1.327 2.246
H 2.735 0.343 -2.361
H -2.033 -1.648 1.302
C -2.090 0.987 -1.396
C -0.099 1.239 1.058
C -1.974 -1.247 0.291
C 1.673 -0.531 1.390
C -1.560 1.386 1.375
H -1.840 2.434 1.271
H 0.344 0.058 2.855
H 2.286 -1.369 -2.516
H 3.118 -1.658 1.763
H -1.012 0.866 -1.501
H -2.577 -1.886 -0.355
O 3.357 -1.022 -0.172

### COC(=O)/C(O)=C\C(=O)CS, C6H8O4S

Rotational constants (GHz): 1.430, 0.669, 0.508

19
COC(=O)/C(O)=C\C(=O)CS C6H8O4S
H 2.177 1.131 1.588
H -2.313 -0.423 -1.590
H -0.531 -1.098 1.353
O -0.410 -0.185 -0.987
H -1.198 -1.697 -2.173
C -1.331 -0.634 -1.996
C 0.871 -0.387 -1.250
H -1.159 -0.086 -2.918
O -0.434 2.115 1.395
H 3.105 -0.470 -1.371
C -0.790 -0.195 1.898
O 1.307 -0.909 -2.250
H -0.469 -0.330 2.934
C 1.407 0.725 0.943
H -2.524 1.360 1.938
C -0.003 0.987 1.362
O 3.087 -0.047 -0.501
S -2.578 0.028 1.810
C 1.786 0.116 -0.186

### COC(=O)/C(O)=C/C(=O)C[Si](C)(C)C, C9H16O4Si

Rotational constants (GHz): 1.265, 0.265, 0.242

30
COC(=O)/C(O)=C/C(=O)C[Si](C)(C)C C9H16O4Si
H -0.210 0.724 1.406
H 1.819 -2.518 -2.363
C -0.039 2.268 -0.002
C 1.412 0.312 -0.047
C 0.789 -2.350 -2.048
H -2.545 5.837 -0.108
H -2.264 5.220 1.546
C 0.324 1.081 0.541
C 1.262 -4.005 0.496
H -1.768 -2.916 -0.041
O -1.402 4.181 -0.032
C -1.132 -2.109 0.326
H 1.197 -4.024 1.585
O 2.018 0.735 -1.043
H 0.476 -1.386 -2.449
H -1.229 -2.080 1.413
Si 0.638 -2.389 -0.193
H 1.589 -1.012 1.617
C -1.172 3.040 0.609
O 0.537 2.818 -1.058
H -1.524 -1.171 -0.069
C 1.735 -1.016 0.535
H 0.674 -4.840 0.113
H 2.303 -4.177 0.219
H -3.404 4.383 0.479
C -2.479 4.953 0.515
O -1.790 2.651 1.568
H 0.166 -3.123 -2.501
H 1.248 2.176 -1.321
H 2.771 -1.264 0.306

### COC(=O)/C(O)=C\C(=O)C[Si](C)(C)C, C9H16O4Si

Rotational constants (GHz): 0.955, 0.385, 0.346

30
COC(=O)/C(O)=C\C(=O)C[Si](C)(C)C C9H16O4Si
H -1.359 -0.636 -2.498
H -0.824 -2.843 1.047
H -2.040 -2.506 -0.189
C 0.585 -3.093 -1.989
H 2.476 -0.742 -0.667
H -1.863 1.787 3.124
H 0.738 2.264 -1.982
O -0.476 1.302 1.663
H 1.482 -0.272 0.713
C 0.492 2.721 0.018
H -1.500 -1.213 0.873
C 1.707 -1.087 0.026
H 1.365 -2.831 -2.705
O -1.946 1.080 -0.693
O 0.089 3.400 2.230
H -0.253 1.345 3.729
H 0.297 -0.023 -2.732
C -0.013 2.513 1.411
Si 0.175 -1.649 -0.879
H -0.291 -3.420 -2.550
C 0.197 2.010 -1.078
C -1.171 -2.099 0.328
H 1.348 4.175 0.823
C -1.012 1.127 2.983
H -1.318 0.089 3.032
H 2.128 -1.911 0.606
C -0.847 0.956 -1.199
C -0.471 -0.255 -1.992
H 0.942 -3.942 -1.404
O 1.363 3.751 -0.047